Calculated reaction enthalpies from bond strengths (gas phase, 298.15 K, bond dissociation enthalpies in kJ/mol, machine-learned potential, ±3 kJ/mol)

CC(C)(C)NC(Cl)C(N)n1ncc([N+](=O)[O-])n1 + hydrogen chloride (Cl) -> CC(C)(C)NC(Cl)C(N)n1nc(Cl)c([N+](=O)[O-])n1 + hydrogen ([H][H]): ΔH 88.0 kJ/mol
  broken: C-H in CC(C)(C)NC(Cl)C(N)n1ncc([N+](=O)[O-])n1 509.4, Cl-H in hydrogen chloride (Cl) 431.1
  formed: C-Cl in CC(C)(C)NC(Cl)C(N)n1nc(Cl)c([N+](=O)[O-])n1 417.1, H-H in hydrogen ([H][H]) 435.4